**Bonds broken and formed (calculated, gas phase, 298.15 K, bond dissociation enthalpies in kJ/mol, ±1.7 kJ/mol)**

CC(C)CCN + chlorine, ClCl → CC(C)CCCl + NCl
Broken: C-N in CC(C)CCN 356.2, Cl-Cl in chlorine, ClCl 242.0
Formed: C-Cl in CC(C)CCCl 356.5, N-Cl in NCl 256.4
ΔH = 598.2 - 612.9 = -14.7 kJ/mol

CC(C)N + hydrogen sulfide, S → methanethiol, CS + ethylamine, CCN
Broken: C-C in CC(C)N 347.9, S-H in hydrogen sulfide, S 380.5
Formed: C-S in methanethiol, CS 311.1, C-H in ethylamine, CCN 383.8
ΔH = 728.4 - 694.9 = 33.5 kJ/mol

CC(N)Br + methane, C → CC(C)N + hydrogen bromide, Br
Broken: C-Br in CC(N)Br 289.9, C-H in methane, C 438.0
Formed: C-C in CC(C)N 347.9, Br-H in hydrogen bromide, Br 364.7
ΔH = 727.9 - 712.6 = 15.3 kJ/mol